Enthalpies of homolysis, calculated (isolated molecules, 298.15 K, machine-learned potential, ±2 kJ/mol)

**CC(=O)CCN(C)[N+](=O)[O-]**

bond	radicals formed	enthalpy of homolysis (kJ/mol)
C-C	[CH3] + CN(CC[C]=O)[N+](=O)[O-]	360.8
C-C	C[C]=O + [CH2]CN(C)[N+](=O)[O-]	359.9
C-C	[CH2]C(C)=O + [CH2]N(C)[N+](=O)[O-]	328.5
C-N	[CH2]CC(C)=O + C[N][N+](=O)[O-]	362.9
C-N	CC(=O)CC[N][N+](=O)[O-] + [CH3]	361.7
C-H	[CH2]C(=O)CCN(C)[N+](=O)[O-] + [H]	403.5
C-H	CC(=O)[CH]CN(C)[N+](=O)[O-] + [H]	393.5
C-H	CC(=O)C[CH]N(C)[N+](=O)[O-] + [H]	399.6
C-H	[CH2]N(CCC(C)=O)[N+](=O)[O-] + [H]	390.5
N-N	C[N]CCC(C)=O + O=[N+][O-]	202.6

**CC(=O)CN(C)[N+](=O)[O-]**

bond	radicals formed	enthalpy of homolysis (kJ/mol)
C-C	[CH3] + CN(C[C]=O)[N+](=O)[O-]	359.9
C-C	C[C]=O + [CH2]N(C)[N+](=O)[O-]	317.8
C-N	[CH2]C(C)=O + C[N][N+](=O)[O-]	331.6
C-N	CC(=O)C[N][N+](=O)[O-] + [CH3]	364.0
C-H	[CH2]C(=O)CN(C)[N+](=O)[O-] + [H]	405.0
C-H	CC(=O)[CH]N(C)[N+](=O)[O-] + [H]	358.8
C-H	[CH2]N(CC(C)=O)[N+](=O)[O-] + [H]	397.2
N-N	C[N]CC(C)=O + O=[N+][O-]	200.1

**CC(=O)NCN(C)[N+](=O)[O-]**

bond	radicals formed	enthalpy of homolysis (kJ/mol)
C-C	[CH3] + CN(CN[C]=O)[N+](=O)[O-]	375.9
C-N	C[C]=O + CN(C[NH])[N+](=O)[O-]	419.0
C-N	CC([NH])=O + [CH2]N(C)[N+](=O)[O-]	386.8
C-N	[CH2]NC(C)=O + C[N][N+](=O)[O-]	347.1
C-N	CC(=O)NC[N][N+](=O)[O-] + [CH3]	374.8
C-H	[CH2]C(=O)NCN(C)[N+](=O)[O-] + [H]	412.2
N-H	CC(=O)[N]CN(C)[N+](=O)[O-] + [H]	462.7
C-H	CC(=O)N[CH]N(C)[N+](=O)[O-] + [H]	411.9
C-H	[CH2]N(CNC(C)=O)[N+](=O)[O-] + [H]	394.6
N-N	C[N]CNC(C)=O + O=[N+][O-]	208.4

**CC(C)CN(C)[N+](=O)[O-]**

bond	radicals formed	enthalpy of homolysis (kJ/mol)
C-C	[CH3] + C[CH]CN(C)[N+](=O)[O-]	371.0
C-C	C[CH]C + [CH2]N(C)[N+](=O)[O-]	339.4
C-N	[CH2]C(C)C + C[N][N+](=O)[O-]	358.8
C-N	CC(C)C[N][N+](=O)[O-] + [CH3]	350.3
C-H	[CH2]C(C)CN(C)[N+](=O)[O-] + [H]	426.8
C-H	C[C](C)CN(C)[N+](=O)[O-] + [H]	405.3
C-H	CC(C)[CH]N(C)[N+](=O)[O-] + [H]	392.8
C-H	[CH2]N(CC(C)C)[N+](=O)[O-] + [H]	386.9
N-N	C[N]CC(C)C + O=[N+][O-]	197.1

**CN(CBr)[N+](=O)[O-]**

bond	radicals formed	enthalpy of homolysis (kJ/mol)
C-N	[CH3] + O=[N+]([O-])[N]CBr	371.7
C-N	C[N][N+](=O)[O-] + [CH2]Br	356.7
C-Br	[CH2]N(C)[N+](=O)[O-] + [Br]	266.5
C-H	[CH2]N(CBr)[N+](=O)[O-] + [H]	404.4
C-H	CN([CH]Br)[N+](=O)[O-] + [H]	407.4
N-N	C[N]CBr + O=[N+][O-]	198.3

**CN(CC(=O)O)[N+](=O)[O-]**

bond	radicals formed	enthalpy of homolysis (kJ/mol)
C-N	[CH3] + O=C(O)C[N][N+](=O)[O-]	371.7
C-N	C[N][N+](=O)[O-] + [CH2]C(=O)O	334.7
C-C	[CH2]N(C)[N+](=O)[O-] + O=[C]O	351.5
C-O	CN(C[C]=O)[N+](=O)[O-] + [OH]	458.7
C-H	[CH2]N(CC(=O)O)[N+](=O)[O-] + [H]	399.1
C-H	CN([CH]C(=O)O)[N+](=O)[O-] + [H]	368.3
O-H	CN(CC([O])=O)[N+](=O)[O-] + [H]	469.8
N-N	C[N]CC(=O)O + O=[N+][O-]	194.6

**CN(CC(F)(F)F)[N+](=O)[O-]**

bond	radicals formed	enthalpy of homolysis (kJ/mol)
C-N	[CH3] + O=[N+]([O-])[N]CC(F)(F)F	362.0
C-N	C[N][N+](=O)[O-] + [CH2]C(F)(F)F	349.1
C-C	[CH2]N(C)[N+](=O)[O-] + F[C](F)F	372.7
C-F	CN(C[C](F)F)[N+](=O)[O-] + [F]	529.6
C-H	[CH2]N(CC(F)(F)F)[N+](=O)[O-] + [H]	396.4
C-H	CN([CH]C(F)(F)F)[N+](=O)[O-] + [H]	398.1
N-N	C[N]CC(F)(F)F + O=[N+][O-]	187.6

**CN(CC1CC1)[N+](=O)[O-]**

bond	radicals formed	enthalpy of homolysis (kJ/mol)
C-N	[CH3] + O=[N+]([O-])[N]CC1CC1	353.0
C-N	C[N][N+](=O)[O-] + [CH2]C1CC1	347.4
C-C	[CH2]N(C)[N+](=O)[O-] + [CH]1CC1	384.7
C-H	[CH2]N(CC1CC1)[N+](=O)[O-] + [H]	390.0
C-H	CN([CH]C1CC1)[N+](=O)[O-] + [H]	385.9
C-H	CN(C[C]1CC1)[N+](=O)[O-] + [H]	445.8
C-H	CN(CC1[CH]C1)[N+](=O)[O-] + [H]	454.3
N-N	C[N]CC1CC1 + O=[N+][O-]	199.7